# Computed reaction thermochemistry (gas phase, 298.15 K, ±0.4 to 1.2 kcal/mol)

reaction: type | heat of reaction (kcal/mol)
CC(=O)NCS(=O)(=O)NCF + methane, C = ethane, CC + O=CNCS(=O)(=O)NCF: exchange of groups with methane | 9.9
CC(=O)NCS(=O)(=O)NCF + chlorine, ClCl = O=C(CCl)NCS(=O)(=O)NCF + hydrogen chloride, Cl: chlorination of a saturated carbon | -25.8
CC(=O)NCS(=O)(=O)NCF + water, O = acetic acid, CC(=O)O + NCS(=O)(=O)NCF: hydrolysis of the C(=O)-N bond | 4.3
CC(=O)NCS(=O)(=O)NCF + chlorine, ClCl = CC(=O)NCS(=O)(=O)NC(F)Cl + hydrogen chloride, Cl: chlorination of a saturated carbon | -27.5
OOCC(O)CC1CC1 = O=C(COO)CC1CC1 + hydrogen, [H][H]: loss of hydrogen from the alcohol | 15.6
OOCC(O)CC1CC1 = O=CC(O)CC1CC1 + water, O: loss of water from the hydroperoxide | -58.5
OOCC(O)CC1CC1 + hydrogen, [H][H] = CCCCC(O)COO: opening of the three-membered ring with hydrogen | -34.1
OOCC(O)CC1CC1 = OOCC=CC1CC1 + water, O: loss of water | 11.2
O=C(O)c1cocc1O + chlorine, ClCl = O=C(O)c1coc(Cl)c1O + hydrogen chloride, Cl: chlorination of the aromatic ring | -25.2
O=C(O)c1cocc1O + methane, C = Cc1cocc1O + formic acid, O=CO: exchange of groups with methane | 14.0
O=C(O)c1cocc1O + nitric acid, O[N+](=O)[O-] = O=C(O)c1c(O)coc1[N+](=O)[O-] + water, O: nitration of the aromatic ring with nitric acid | -23.1
O=C(O)c1cocc1O + chlorine, ClCl = O=C(O)c1c(O)coc1Cl + hydrogen chloride, Cl: chlorination of the aromatic ring | -25.5
NS(=O)(=O)CF + chlorine, ClCl = NS(=O)(=O)C(F)Cl + hydrogen chloride, Cl: chlorination of a saturated carbon | -27.1
O=P(O)(O)OCCC1CC1 + chlorine, ClCl = O=P(O)(O)OC(Cl)CC1CC1 + hydrogen chloride, Cl: chlorination of a saturated carbon | -31.6
O=P(O)(O)OCCC1CC1 + hydrogen, [H][H] = CCCCCOP(=O)(O)O: opening of the three-membered ring with hydrogen | -34.9
O=P(O)(O)OCCC1CC1 + water, O = phosphoric acid, O=P(O)(O)O + (2-hydroxyethyl)cyclopropane, OCCC1CC1: hydrolysis of the phosphate | 3.4
O=P(O)(O)OCCC1CC1 + methane, C = ethylcyclopropane, CCC1CC1 + methyl phosphate, COP(=O)(O)O: exchange of groups with methane | 6.1
CN(C)C1CC(C#N)CCC1=O + hydroxylamine, NO = CN(C)C1CC(C#N)CCC1=NO + water, O: oxime formation | -10.7
CN(C)C1CC(C#N)CCC1=O + chlorine, ClCl = CN(C)C1CC(C#N)CC(Cl)C1=O + hydrogen chloride, Cl: chlorination of a saturated carbon | -26.3
CN(C)C1CC(C#N)CCC1=O + chlorine, ClCl = CN(C)C1C(=O)CCC(C#N)C1Cl + hydrogen chloride, Cl: chlorination of a saturated carbon | -27.4
CN(C)C1CC(C#N)CCC1=O + hydrogen cyanide, C#N = CN(C)C1CC(C#N)CCC1(O)C#N: addition of hydrogen cyanide to the carbonyl group | -15.3
CC#CC(=O)CC(=O)C(=O)O + hydrogen cyanide, C#N = CC#CC(O)(C#N)CC(=O)C(=O)O: addition of hydrogen cyanide to the carbonyl group | -6.5
CC#CC(=O)CC(=O)C(=O)O + hydroxylamine, NO = CC#CC(=O)CC(=NO)C(=O)O + water, O: oxime formation | -14.3
CC#CC(=O)CC(=O)C(=O)O + chlorine, ClCl = CC#CC(=O)C(Cl)C(=O)C(=O)O + hydrogen chloride, Cl: chlorination of a saturated carbon | -22.8
CC#CC(=O)CC(=O)C(=O)O = CC#CC(=O)CC=O + carbon dioxide, O=C=O: loss of carbon dioxide | -6.3
O=CN(CS)Cc1ccco1 + methane, C = CN(C=O)CS + 2-methylfuran, Cc1ccco1: exchange of groups with methane | 2.8
O=CN(CS)Cc1ccco1 + chlorine, ClCl = O=CN(CS)Cc1cc(Cl)co1 + hydrogen chloride, Cl: chlorination of the aromatic ring | -25.6
O=CN(CS)Cc1ccco1 + water, O = formic acid, O=CO + SCNCc1ccco1: hydrolysis of the C(=O)-N bond | 8.5
O=CN(CS)Cc1ccco1 + chlorine, ClCl = O=CN(CS)C(Cl)c1ccco1 + hydrogen chloride, Cl: chlorination of a saturated carbon | -26.8
CC(COC(F)(F)F)N(c1ccnnc1)c1nscc1Cl + nitric acid, O[N+](=O)[O-] = CC(COC(F)(F)F)N(c1ccnnc1)c1nsc([N+](=O)[O-])c1Cl + water, O: nitration of the aromatic ring with nitric acid | -17.5
CC(COC(F)(F)F)N(c1ccnnc1)c1nscc1Cl + nitric acid, O[N+](=O)[O-] = CC(COC(F)(F)F)N(c1ccnnc1[N+](=O)[O-])c1nscc1Cl + water, O: nitration of the aromatic ring with nitric acid | -23.6
CC(COC(F)(F)F)N(c1ccnnc1)c1nscc1Cl + chlorine, ClCl = CC(C(Cl)OC(F)(F)F)N(c1ccnnc1)c1nscc1Cl + hydrogen chloride, Cl: chlorination of a saturated carbon | -28.3
CC(COC(F)(F)F)N(c1ccnnc1)c1nscc1Cl + chlorine, ClCl = CC(COC(F)(F)F)N(c1cnnc(Cl)c1)c1nscc1Cl + hydrogen chloride, Cl: chlorination of the aromatic ring | -29.7
C=Cc1cnc(C)nc1 + hydrogen chloride, Cl = Cc1ncc(C(C)Cl)cn1: addition of hydrogen chloride to the C=C bond | -13.7
C=Cc1cnc(C)nc1 + bromine, BrBr = Cc1ncc(C(Br)CBr)cn1: addition of bromine to the C=C bond | -25.7
C=Cc1cnc(C)nc1 + chlorine, ClCl = C=Cc1cnc(CCl)nc1 + hydrogen chloride, Cl: chlorination of a saturated carbon | -25.3
C=Cc1cnc(C)nc1 + 1,3-butadiene, C=CC=C = Cc1ncc(C2CC=CCC2)cn1: Diels-Alder reaction with 1,3-butadiene | -37.9
2-propanol, CC(C)O = propene, C=CC + water, O: loss of water | 12.1
2-propanol, CC(C)O = acetone, CC(C)=O + hydrogen, [H][H]: loss of hydrogen from the alcohol | 13.4
2-propanol, CC(C)O + chlorine, ClCl = CC(C)(O)Cl + hydrogen chloride, Cl: chlorination of a saturated carbon | -35.7
2-propanol, CC(C)O + methane, C = ethane, CC + ethanol, CCO: exchange of groups with methane | 6.7
CC(=O)NCO + methane, C = ethane, CC + O=CNCO: exchange of groups with methane | 9.3
CC(=O)NCO = CC(=O)NC=O + hydrogen, [H][H]: loss of hydrogen from the alcohol | 10.3
CC(=O)NCO + chlorine, ClCl = O=C(CCl)NCO + hydrogen chloride, Cl: chlorination of a saturated carbon | -26.4
CC(=O)NCO + chlorine, ClCl = CC(=O)NC(O)Cl + hydrogen chloride, Cl: chlorination of a saturated carbon | -31.5